**Computed electron affinities of radicals (gas phase, 298.15 K, from a machine-learned potential, ±1.8 kJ/mol)**

radical: anion, electron affinity (kJ/mol)
N#C[CH]NCO: N#C[CH-]NCO, 135
N#CC[N]CO: N#CC[N-]CO, 196
N#CCNC[O]: N#CCNC[O-], 254